## Conformers of C#Cc1nc(C)ncc1C(=O)[Si](C)(C)CC#N (calculated, gas phase, atoms numbered as in the SMILES, hydrogens last, ±0.4 kJ/mol)

conformer	shape	relative energy (kJ/mol)
1	C8-C9-C10-O11 -45°; C9-C10-Si12-C13 -9°; C10-Si12-C15-C16 60°	0.00
2	C8-C9-C10-O11 37°; C9-C10-Si12-C13 20°; C10-Si12-C15-C16 178°	0.24
3	C8-C9-C10-O11 -38°; C9-C10-Si12-C13 114°; C10-Si12-C15-C16 -178°	0.40
4	C8-C9-C10-O11 44°; C9-C10-Si12-C13 124°; C10-Si12-C15-C16 50°	1.47
5	C8-C9-C10-O11 43°; C9-C10-Si12-C13 8°; C10-Si12-C15-C16 -179°	2.68